# Electron affinities of radicals, computed (isolated molecules, 298.15 K, from a machine-learned potential, ±0.5 kcal/mol)

radical: anion; electron affinity (kcal/mol)
- CCc1ccc([NH])cc1: CCc1ccc([NH-])cc1; 35.6